## Calculated enthalpies of homolysis (isolated molecules, 298.15 K, some bonds left out, ±0.5 kcal/mol)

### CC(C)CC#CCC(C)(C)C

bond: radicals formed, enthalpy of homolysis (kcal/mol)
- C-C: [CH3] (methyl radical) + C[CH]CC#CCC(C)(C)C, 89.8
- C-C: C[CH]C (isopropyl radical) + [CH2]C#CCC(C)(C)C, 77.2
- C-C: [CH2]C(C)C + [C]#CCC(C)(C)C, 125.1
- C-C: [C]#CCC(C)C + [CH2]C(C)(C)C, 126.0
- C-C: [CH2]C#CCC(C)C + C[C](C)C (tert-butyl radical), 76.6
- C-C: C[C](C)CC#CCC(C)C + [CH3] (methyl radical), 88.7
- C-H: [CH2]C(C)CC#CCC(C)(C)C + [H] (hydrogen atom), 101.8
- C-H: C[C](C)CC#CCC(C)(C)C + [H] (hydrogen atom), 97.6
- C-H: CC(C)[CH]C#CCC(C)(C)C + [H] (hydrogen atom), 89.2
- C-H: CC(C)CC#C[CH]C(C)(C)C + [H] (hydrogen atom), 89.6
- C-H: [CH2]C(C)(C)CC#CCC(C)C + [H] (hydrogen atom), 102.5

### CC(=O)NCCC(C)CO

- C-C: [CH3] (methyl radical) + CC(CO)CCN[C]=O, 88.3
- C-N: C[C]=O (acetyl radical) + CC(CO)CC[NH], 94.5
- C-N: CC([NH])=O + [CH2]CC(C)CO, 96.8
- C-C: [CH2]NC(C)=O + [CH2]C(C)CO, 83.8
- C-C: [CH2]CNC(C)=O + C[CH]CO, 89.6
- C-C: CC(=O)NCC[CH]CO + [CH3] (methyl radical), 85.3
- C-C: C[CH]CCNC(C)=O + [CH2]O, 85.8
- C-O: [CH2]C(C)CCNC(C)=O + [OH] (hydroxyl radical), 94.8
- C-H: [CH2]C(=O)NCCC(C)CO + [H] (hydrogen atom), 98.6
- N-H: CC(=O)[N]CCC(C)CO + [H] (hydrogen atom), 105.4
- C-H: CC(=O)N[CH]CC(C)CO + [H] (hydrogen atom), 90.8
- C-H: CC(=O)NC[CH]C(C)CO + [H] (hydrogen atom), 96.0
- C-H: C[C](CO)CCNC(C)=O + [H] (hydrogen atom), 95.6
- C-H: [CH2]C(CO)CCNC(C)=O + [H] (hydrogen atom), 99.8
- C-H: CC(=O)NCCC(C)[CH]O + [H] (hydrogen atom), 96.2
- O-H: CC(=O)NCCC(C)C[O] + [H] (hydrogen atom), 103.8

### N#CC(O)(Cl)CC(F)F

- C-C: [C]#N + O[C](Cl)CC(F)F, 105.8
- C-O: N#C[C](Cl)CC(F)F + [OH] (hydroxyl radical), 84.7
- C-Cl: N#C[C](O)CC(F)F + [Cl] (chlorine atom), 67.8
- C-C: N#C[C](O)Cl + [CH2]C(F)F, 80.6
- C-C: [CH2]C(O)(Cl)C#N + F[CH]F, 93.6
- C-F: N#CC(O)(Cl)C[CH]F + [F] (fluorine atom), 119.3
- O-H: N#CC([O])(Cl)CC(F)F + [H] (hydrogen atom), 111.6
- C-H: N#CC(O)(Cl)[CH]C(F)F + [H] (hydrogen atom), 103.3
- C-H: N#CC(O)(Cl)C[C](F)F + [H] (hydrogen atom), 102.3

### COCON=O

- C-O: [CH3] (methyl radical) + [O]CON=O, 84.1
- C-O: C[O] (methoxy radical) + [CH2]ON=O, 88.5
- C-O: [CH2]OC + [O]N=O, 61.5
- N-O: COC[O] + [N]=O, 39.5
- C-H: [CH2]OCON=O + [H] (hydrogen atom), 98.0